## Bonds broken and formed, calculated (isolated molecules, 298.15 K, bond dissociation enthalpies in kJ/mol, from a machine-learned potential, ±1.8 kJ/mol)

C=CC(=O)CC=O + C -> CC=CC(=O)CC=O + [H][H]: ΔH 36.0 kJ/mol
  broken: C-H in C=CC(=O)CC=O 464.4, C-H in C 438.0
  formed: C-C in CC=CC(=O)CC=O 431.0, H-H in [H][H] 435.4

CC=CO + BrBr -> CC=C(O)Br + Br: ΔH -46.0 kJ/mol
  broken: C-H in CC=CO 457.5, Br-Br in BrBr 192.5
  formed: C-Br in CC=C(O)Br 331.3, H-Br in Br 364.7